# Calculated bond dissociation enthalpies (isolated molecules, 298.15 K, machine-learned potential, ±2 kJ/mol)

## COC(=O)c1ccc(CO)s1

bond  radicals formed                                  bond dissociation enthalpy (kJ/mol)
C-O   methyl radical ([CH3]) + [O]C(=O)c1ccc(CO)s1     371
C-O   methoxy radical (C[O]) + O=[C]c1ccc(CO)s1        416
C-C   CO[C]=O + OCc1cc[c]s1                            469
C-C   COC(=O)c1cc[c]s1 + [CH2]O                        434
C-O   [CH2]c1ccc(C(=O)OC)s1 + hydroxyl radical ([OH])  324
C-H   [CH2]OC(=O)c1ccc(CO)s1 + hydrogen atom ([H])     415
C-H   COC(=O)c1[c]cc(CO)s1 + hydrogen atom ([H])       489
C-H   COC(=O)c1c[c]c(CO)s1 + hydrogen atom ([H])       485
C-H   COC(=O)c1ccc([CH]O)s1 + hydrogen atom ([H])      339
O-H   COC(=O)c1ccc(C[O])s1 + hydrogen atom ([H])       444

## COC(=O)c1ccc(O)s1

bond  radicals formed                              bond dissociation enthalpy (kJ/mol)
C-O   methyl radical ([CH3]) + [O]C(=O)c1ccc(O)s1  370
C-O   methoxy radical (C[O]) + O=[C]c1ccc(O)s1     412
C-C   CO[C]=O + Oc1cc[c]s1                         477
C-O   COC(=O)c1cc[c]s1 + hydroxyl radical ([OH])   466
C-H   [CH2]OC(=O)c1ccc(O)s1 + hydrogen atom ([H])  415
C-H   COC(=O)c1[c]cc(O)s1 + hydrogen atom ([H])    487
C-H   COC(=O)c1c[c]c(O)s1 + hydrogen atom ([H])    488
O-H   COC(=O)c1ccc([O])s1 + hydrogen atom ([H])    301

## COc1ccc(C#N)s1

bond  radicals formed                           bond dissociation enthalpy (kJ/mol)
C-O   methyl radical ([CH3]) + N#Cc1ccc([O])s1  216
C-O   methoxy radical (C[O]) + N#Cc1cc[c]s1     434
C-C   COc1cc[c]s1 + [C]#N                       579
C-H   [CH2]Oc1ccc(C#N)s1 + hydrogen atom ([H])  414
C-H   COc1[c]cc(C#N)s1 + hydrogen atom ([H])    489
C-H   COc1c[c]c(C#N)s1 + hydrogen atom ([H])    488

## COc1ccc(C(=O)O)s1

bond  radicals formed                              bond dissociation enthalpy (kJ/mol)
C-O   methyl radical ([CH3]) + [O]c1ccc(C(=O)O)s1  216
C-O   methoxy radical (C[O]) + O=C(O)c1cc[c]s1     433
C-C   COc1cc[c]s1 + O=[C]O                         473
C-O   COc1ccc([C]=O)s1 + hydroxyl radical ([OH])   449
C-H   [CH2]Oc1ccc(C(=O)O)s1 + hydrogen atom ([H])  412
C-H   COc1[c]cc(C(=O)O)s1 + hydrogen atom ([H])    487
C-H   COc1c[c]c(C(=O)O)s1 + hydrogen atom ([H])    486
O-H   COc1ccc(C([O])=O)s1 + hydrogen atom ([H])    460

## COc1ccc(C(C)C)s1

bond  radicals formed                             bond dissociation enthalpy (kJ/mol)
C-O   methyl radical ([CH3]) + CC(C)c1ccc([O])s1  200
C-O   methoxy radical (C[O]) + CC(C)c1cc[c]s1     427
C-C   COc1cc[c]s1 + isopropyl radical (C[CH]C)    445
C-C   C[CH]c1ccc(OC)s1 + methyl radical ([CH3])   306
C-H   [CH2]Oc1ccc(C(C)C)s1 + hydrogen atom ([H])  411
C-H   COc1[c]cc(C(C)C)s1 + hydrogen atom ([H])    485
C-H   COc1c[c]c(C(C)C)s1 + hydrogen atom ([H])    480
C-H   COc1ccc([C](C)C)s1 + hydrogen atom ([H])    345
C-H   [CH2]C(C)c1ccc(OC)s1 + hydrogen atom ([H])  426

## COc1ccc(C(N)=O)s1

bond  radicals formed                              bond dissociation enthalpy (kJ/mol)
C-O   methyl radical ([CH3]) + NC(=O)c1ccc([O])s1  208
C-O   methoxy radical (C[O]) + NC(=O)c1cc[c]s1     432
C-C   COc1cc[c]s1 + N[C]=O                         447
C-N   COc1ccc([C]=O)s1 + amino radical ([NH2])     401
C-H   [CH2]Oc1ccc(C(N)=O)s1 + hydrogen atom ([H])  411
C-H   COc1[c]cc(C(N)=O)s1 + hydrogen atom ([H])    486
C-H   COc1c[c]c(C(N)=O)s1 + hydrogen atom ([H])    477
N-H   COc1ccc(C([NH])=O)s1 + hydrogen atom ([H])   458

## COc1ccc(C)s1

bond  radicals formed                         bond dissociation enthalpy (kJ/mol)
C-O   methyl radical ([CH3]) + Cc1ccc([O])s1  200
C-O   methoxy radical (C[O]) + Cc1cc[c]s1     427
C-C   COc1cc[c]s1 + methyl radical ([CH3])    453
C-H   [CH2]Oc1ccc(C)s1 + hydrogen atom ([H])  411
C-H   COc1[c]cc(C)s1 + hydrogen atom ([H])    485
C-H   COc1c[c]c(C)s1 + hydrogen atom ([H])    480
C-H   [CH2]c1ccc(OC)s1 + hydrogen atom ([H])  359

## COc1ccc(F)s1

bond  radicals formed                         bond dissociation enthalpy (kJ/mol)
C-O   methyl radical ([CH3]) + [O]c1ccc(F)s1  197
C-O   methoxy radical (C[O]) + Fc1cc[c]s1     427
C-F   COc1cc[c]s1 + fluorine atom ([F])       518
C-H   [CH2]Oc1ccc(F)s1 + hydrogen atom ([H])  412
C-H   COc1[c]cc(F)s1 + hydrogen atom ([H])    487
C-H   COc1c[c]c(F)s1 + hydrogen atom ([H])    491